# Reaction enthalpies from bond strengths, computed (isolated molecules, 298.15 K, bond dissociation enthalpies in kJ/mol, machine-learned potential, ±3 kJ/mol)

COP(=O)(OC)c1ccc(Cc2ccccc2)o1 + chlorine (ClCl) → chloromethylbenzene (ClCc1ccccc1) + COP(=O)(OC)c1ccc(Cl)o1: ΔH -59.4 kJ/mol
  broken: C-C in COP(=O)(OC)c1ccc(Cc2ccccc2)o1 419.9, Cl-Cl in chlorine (ClCl) 242.0
  formed: C-Cl in chloromethylbenzene (ClCc1ccccc1) 299.6, C-Cl in COP(=O)(OC)c1ccc(Cl)o1 421.7